Calculated effects of one substituent (gas phase, 298.15 K, ±0.5 kcal/mol)

Bond dissociation enthalpy

substituent	molecule	product	bond dissociation enthalpy (kcal/mol)
silyl	COCC(=N)[SiH3]	COCC(=[N])[SiH3] + [H]	85.3
dimethylphosphino	COCC(=N)P(C)C	COCC(=[N])P(C)C + [H]	86.4
H	COCC=N	COCC=[N] + [H]	90.7
4-fluorophenyl	COCC(=N)c1ccc(F)cc1	COCC(=[N])c1ccc(F)cc1 + [H]	92.2
4-methoxyphenyl	COCC(=N)c1ccc(OC)cc1	COCC(=[N])c1ccc(OC)cc1 + [H]	92.5
isopropenyl	C=C(C)C(=N)COC	C=C(C)C(=[N])COC + [H]	92.5
methylthio	COCC(=N)SC	COCC(=[N])SC + [H]	93.8
dimethylamino	COCC(=N)N(C)C	COCC(=[N])N(C)C + [H]	95.2
acetoxy	COCC(=N)OC(C)=O	COCC(=[N])OC(C)=O + [H]	98.6

substituent	molecule	product	bond dissociation enthalpy (kcal/mol)
vinyl	C=CCC(C)CC(C)(C)C	[CH2]C=C + C[CH]CC(C)(C)C	71.3
phenyl	CC(Cc1ccccc1)CC(C)(C)C	C[CH]CC(C)(C)C + [CH2]c1ccccc1	73.9
ethynyl	C#CCC(C)CC(C)(C)C	C#C[CH2] + C[CH]CC(C)(C)C	75.5
dimethylamino	CC(CN(C)C)CC(C)(C)C	C[CH]CC(C)(C)C + [CH2]N(C)C	77.8
amino	CC(CN)CC(C)(C)C	C[CH]CC(C)(C)C + [CH2]N	78.4
methylthio	CSCC(C)CC(C)(C)C	[CH2]SC + C[CH]CC(C)(C)C	78.8
formyl	CC(CC=O)CC(C)(C)C	C[CH]CC(C)(C)C + [CH2]C=O	79.0
mercapto	CC(CS)CC(C)(C)C	C[CH]CC(C)(C)C + [CH2]S	80.1
acetyl	CC(=O)CC(C)CC(C)(C)C	[CH2]C(C)=O + C[CH]CC(C)(C)C	80.4
cyano	CC(CC#N)CC(C)(C)C	C[CH]CC(C)(C)C + [CH2]C#N	80.5
acetamido	CC(=O)NCC(C)CC(C)(C)C	[CH2]NC(C)=O + C[CH]CC(C)(C)C	80.9
carboxy	CC(CC(=O)O)CC(C)(C)C	C[CH]CC(C)(C)C + [CH2]C(=O)O	82.5
tert-butyl	CC(CC(C)(C)C)CC(C)(C)C	C[CH]CC(C)(C)C + [CH2]C(C)(C)C	82.6
methoxycarbonyl	COC(=O)CC(C)CC(C)(C)C	[CH2]C(=O)OC + C[CH]CC(C)(C)C	82.7
cyclopropyl	CC(CC1CC1)CC(C)(C)C	C[CH]CC(C)(C)C + [CH2]C1CC1	82.7
hydroxy	CC(CO)CC(C)(C)C	C[CH]CC(C)(C)C + [CH2]O	83.0
carbamoyl	CC(CC(N)=O)CC(C)(C)C	C[CH]CC(C)(C)C + [CH2]C(N)=O	83.1
methoxy	COCC(C)CC(C)(C)C	[CH2]OC + C[CH]CC(C)(C)C	83.3
methyl	CCC(C)CC(C)(C)C	[CH2]C + C[CH]CC(C)(C)C	84.5
ethyl	CCCC(C)CC(C)(C)C	[CH2]CC + C[CH]CC(C)(C)C	84.9
isopropyl	CC(C)CC(C)CC(C)(C)C	[CH2]C(C)C + C[CH]CC(C)(C)C	84.9
chloro	CC(CCl)CC(C)(C)C	C[CH]CC(C)(C)C + [CH2]Cl	85.4
H	CC(C)CC(C)(C)C	[CH3] + C[CH]CC(C)(C)C	85.6
aminomethyl	CC(CCN)CC(C)(C)C	C[CH]CC(C)(C)C + [CH2]CN	85.7
hydroxymethyl	CC(CCO)CC(C)(C)C	C[CH]CC(C)(C)C + [CH2]CO	85.7
benzyl	CC(CCc1ccccc1)CC(C)(C)C	C[CH]CC(C)(C)C + [CH2]Cc1ccccc1	86.1
bromo	CC(CBr)CC(C)(C)C	C[CH]CC(C)(C)C + [CH2]Br	86.8
acetoxy	CC(=O)OCC(C)CC(C)(C)C	[CH2]OC(C)=O + C[CH]CC(C)(C)C	86.9
nitro	CC(C[N+](=O)[O-])CC(C)(C)C	C[CH]CC(C)(C)C + [CH2][N+](=O)[O-]	88.0
trifluoromethyl	CC(CC(C)(C)C)CC(F)(F)F	C[CH]CC(C)(C)C + [CH2]C(F)(F)F	88.4
fluoro	CC(CF)CC(C)(C)C	C[CH]CC(C)(C)C + [CH2]F	88.6
methylsulfonyl	CC(CC(C)(C)C)CS(C)(=O)=O	C[CH]CC(C)(C)C + [CH2]S(C)(=O)=O	89.2

Proton affinity

substituent	molecule	product	proton affinity (kcal/mol)
nitro	O=C(NC[N+](=O)[O-])c1ccccc1	O=[N+]([O-])CNC(=[OH+])c1ccccc1	204.8
cyano	N#CCNC(=O)c1ccccc1	N#CCNC(=[OH+])c1ccccc1	207.0
fluoro	O=C(NCF)c1ccccc1	[OH+]=C(NCF)c1ccccc1	209.1
trifluoromethyl	O=C(NCC(F)(F)F)c1ccccc1	[OH+]=C(NCC(F)(F)F)c1ccccc1	209.9
chloro	O=C(NCCl)c1ccccc1	[OH+]=C(NCCl)c1ccccc1	210.1
bromo	O=C(NCBr)c1ccccc1	[OH+]=C(NCBr)c1ccccc1	210.4
hydroxy	O=C(NCO)c1ccccc1	OCNC(=[OH+])c1ccccc1	211.5
mercapto	O=C(NCS)c1ccccc1	[OH+]=C(NCS)c1ccccc1	213.3
methylsulfonyl	CS(=O)(=O)CNC(=O)c1ccccc1	CS(=O)(=O)CNC(=[OH+])c1ccccc1	213.9
methoxy	COCNC(=O)c1ccccc1	COCNC(=[OH+])c1ccccc1	214.9
ethynyl	C#CCNC(=O)c1ccccc1	C#CCNC(=[OH+])c1ccccc1	215.5
formyl	O=CCNC(=O)c1ccccc1	O=CCNC(=[OH+])c1ccccc1	215.6
methylthio	CSCNC(=O)c1ccccc1	CSCNC(=[OH+])c1ccccc1	215.8
carboxy	O=C(O)CNC(=O)c1ccccc1	O=C(O)CNC(=[OH+])c1ccccc1	216.6
H	CNC(=O)c1ccccc1	CNC(=[OH+])c1ccccc1	217.6
vinyl	C=CCNC(=O)c1ccccc1	C=CCNC(=[OH+])c1ccccc1	218.5
acetyl	CC(=O)CNC(=O)c1ccccc1	CC(=O)CNC(=[OH+])c1ccccc1	218.6
methyl	CCNC(=O)c1ccccc1	CCNC(=[OH+])c1ccccc1	219.0
dimethylamino	CN(C)CNC(=O)c1ccccc1	CN(C)CNC(=[OH+])c1ccccc1	219.1
ethyl	CCCNC(=O)c1ccccc1	CCCNC(=[OH+])c1ccccc1	219.5
isopropyl	CC(C)CNC(=O)c1ccccc1	CC(C)CNC(=[OH+])c1ccccc1	220.0
methoxycarbonyl	COC(=O)CNC(=O)c1ccccc1	COC(=O)CNC(=[OH+])c1ccccc1	220.1
tert-butyl	CC(C)(C)CNC(=O)c1ccccc1	CC(C)(C)CNC(=[OH+])c1ccccc1	220.5
acetoxy	CC(=O)OCNC(=O)c1ccccc1	CC(=O)OCNC(=[OH+])c1ccccc1	220.7
cyclopropyl	O=C(NCC1CC1)c1ccccc1	[OH+]=C(NCC1CC1)c1ccccc1	220.8
phenyl	O=C(NCc1ccccc1)c1ccccc1	[OH+]=C(NCc1ccccc1)c1ccccc1	220.8
benzyl	O=C(NCCc1ccccc1)c1ccccc1	[OH+]=C(NCCc1ccccc1)c1ccccc1	221.5
carbamoyl	NC(=O)CNC(=O)c1ccccc1	NC(=O)CNC(=[OH+])c1ccccc1	223.1
amino	NCNC(=O)c1ccccc1	NCNC(=[OH+])c1ccccc1	223.6
hydroxymethyl	O=C(NCCO)c1ccccc1	OCCNC(=[OH+])c1ccccc1	224.3
acetamido	CC(=O)NCNC(=O)c1ccccc1	CC(=O)NCNC(=[OH+])c1ccccc1	226.8